# Geometry, computed (isolated molecules, Å, at the energy minimum)

37
C12H20N4S
H 1.1533 1.5705 -0.3319
C 0.9394 1.6160 1.7871
H 1.7546 -2.2428 2.3905
H -0.4038 3.4780 -0.8127
H -0.5361 -3.2774 0.9040
H 1.2500 0.5856 1.9550
C -0.0176 3.2803 0.1865
C 2.0320 -1.3308 -2.4892
C 2.0107 -3.0419 -1.0187
C 1.0717 -2.4331 -0.2031
C -0.7897 0.8314 0.1124
H -0.7745 3.5830 0.9087
H 2.4227 -0.9064 -3.4061
H 2.3836 -4.0220 -0.7402
H -0.3187 -0.9011 1.1848
C -2.9459 1.5537 -0.9494
C 0.5439 -3.1443 1.0079
H 1.8058 2.2602 1.9337
H -0.9846 1.7382 -1.8789
H 0.3766 -2.8276 3.0310
N -0.3579 -0.5620 0.2305
H -3.6306 1.3297 -1.7668
S -2.1171 1.0777 1.3750
H -3.5694 -0.0752 0.1077
C 0.5942 -1.1526 -0.5667
H 0.8601 3.9105 0.3294
C 0.3676 1.8183 0.3867
H 0.2013 1.8808 2.5475
H -2.9445 2.6294 -0.7767
N -3.4162 0.9134 0.2790
H -1.5834 0.0869 -1.7423
H 0.9936 -4.1400 1.0524
N 2.5076 -2.5288 -2.1506
N 0.7620 -2.3513 2.2261
H 0.7857 0.3559 -2.1149
C 1.0998 -0.6105 -1.7544
C -1.5264 1.0484 -1.2332

Structure: CC(C)[C@]1(Nc2ccncc2CN)CCNS1

27
C14H11NS
C -1.6924 -2.8092 2.2988
H 1.8664 2.3372 -4.6927
H -1.7712 0.7484 0.4059
H -0.9128 -3.9237 3.9615
C 0.7274 1.6489 -1.7767
C -0.7037 -3.1838 3.2020
H 2.6310 0.6516 -1.9615
C 1.3692 -0.2543 -0.4776
H 2.0862 -1.0248 -0.2296
C -0.1613 -1.2640 1.2296
C -0.5083 1.6526 -1.1006
N -1.2408 2.7131 -1.5838
C -1.4229 -1.8587 1.3214
H 1.8001 -1.1855 2.0974
H -0.9047 4.2284 -3.0577
C 0.6987 2.7461 -2.7028
H 1.3291 -2.8795 3.8218
H -2.6714 -3.2649 2.3474
C 0.8247 -1.6503 2.1417
C 0.5561 -2.6004 3.1197
C 0.1250 -0.2478 0.1935
C -0.5133 3.3652 -2.5486
S 1.9893 3.2885 -3.7572
C 1.6771 0.6739 -1.4529
H -2.1889 -1.5910 0.6058
H -2.1624 2.9683 -1.2847
C -0.8261 0.7155 -0.1202

Structure: Sc1c[nH]c2cc(-c3ccccc3)ccc12

17
C4H8N2O3
H -0.2594 1.7434 -2.9716
O -0.7271 1.1042 -2.4287
C -1.6646 -0.5920 -0.6164
H -0.7543 -2.3844 -0.9527
H -2.4228 0.0117 -1.1085
C 0.3665 0.0401 0.8252
H 2.7624 1.5974 2.2617
H 2.6123 -0.1782 2.1374
N 0.0579 1.0644 -1.2772
H 1.4461 0.7361 3.1080
C 2.0739 0.7619 2.2216
H -1.0476 -1.5346 -2.3142
O 0.1842 -0.9180 1.5385
O 1.2763 0.9838 1.0522
H -2.0389 -0.8942 0.3575
C -0.4328 0.2506 -0.4180
N -1.4320 -1.7923 -1.4149

Structure: COC(=O)/C(CN)=N/O

17
C4H8N2O3
N 0.2500 -1.2743 2.1715
H -1.0424 0.3326 2.3616
H -2.7337 -0.4365 -2.0902
N -1.9920 -0.5638 -0.3953
O -1.9219 -0.0947 -1.7091
H 1.5275 1.8437 -2.0639
H 2.3712 0.3145 -2.4374
H 0.4274 -2.0692 1.5725
C -0.9587 -0.5730 1.7614
H 1.0567 -0.6669 2.1217
C 1.9065 0.9091 -1.6607
H 2.6104 1.1221 -0.8609
H -1.8293 -1.1927 1.9634
C 0.1244 0.6791 -0.1871
C -0.9972 -0.1869 0.3091
O 0.8210 0.1107 -1.1676
O 0.3804 1.7461 0.3111

Structure: COC(=O)/C(CN)=N\O